## Computed conformers of CS(=O)(=O)c1coc(C2CC2)n1 (gas phase, atoms numbered as in the SMILES, hydrogens last, ±0.4 kJ/mol)

conformer: shape | relative energy (kJ/mol)
1: C1-S2-C5-C6 122°; O7-C8-C9-C10 142° | 0.0
2: C1-S2-C5-C6 120°; O7-C8-C9-C10 -158° | 0.1
3: C1-S2-C5-C6 123°; O7-C8-C9-C10 33° | 1.4
4: C1-S2-C5-C6 -179°; O7-C8-C9-C10 -147° | 11.2